Calculated positions (Å) and forces (eV/Å, ±0.009), a distorted molecule. Atoms in the order of the SMILES, hydrogens last

COC(Cl)(Cc1ccc(C#N)cc1)OC:

Energy above the relaxed shape: 2.162 eV

27
positions, forces
C 0.643 -0.750 -2.488 -2.478 1.981 -0.796
O 1.139 0.240 -1.602 -1.063 0.668 -2.014
C 1.787 -0.114 -0.511 -1.214 -5.791 0.272
Cl 3.350 -1.080 -0.961 0.563 -0.072 -0.478
C 1.063 -1.168 0.425 -2.366 1.753 -2.909
C -0.365 -0.603 0.727 2.789 -3.821 -0.956
C -1.458 -1.360 0.359 -1.812 -0.490 -0.552
C -2.735 -0.873 0.688 0.176 -4.814 -2.652
C -2.850 0.234 1.425 -3.003 1.496 0.727
C -4.178 0.646 1.719 -7.316 2.852 2.758
N -5.303 1.034 2.084 6.566 -2.320 -2.282
C -1.808 0.953 1.862 4.139 -0.530 -0.386
C -0.509 0.447 1.514 -1.363 4.532 2.184
O 2.069 0.860 0.218 2.806 6.237 1.434
C 2.742 2.016 -0.537 1.117 -0.605 5.141
H -0.141 -1.362 -2.061 -0.117 -0.001 0.454
H 1.393 -1.361 -2.827 1.945 -1.327 -0.846
H 0.147 -0.203 -3.364 0.960 -0.627 1.307
H 1.670 -1.241 1.269 0.790 -0.538 1.320
H 0.918 -2.070 -0.172 0.409 -0.153 0.563
H -1.405 -2.333 -0.181 0.265 1.000 0.420
H -3.626 -1.522 0.342 1.373 1.506 0.811
H -1.810 1.857 2.405 -0.649 0.669 0.570
H 0.334 1.083 1.821 -0.310 -0.704 -0.131
H 3.181 2.724 0.268 -1.152 -1.319 -1.269
H 2.073 2.455 -1.142 -2.543 1.604 -1.751
H 3.539 1.678 -1.104 1.490 -1.186 -0.940